**Geometry, calculated (isolated molecules, Å, at the energy minimum)**

C#Cc1c(F)cc(CC[C@@H]2CC[C@@H](C(N)=O)[C@H]3C[C@@H]23)cc1C(N)=O, C19H21FN2O2:

Rotational constants (GHz): 0.386, 0.130, 0.113

45
C#Cc1c(F)cc(CC[C@@H]2CC[C@@H](C(N)=O)[C@H]3C[C@@H]23)cc1C(N)=O C19H21FN2O2
C 1.2638 -0.8499 2.4327
O -0.6431 0.2942 -3.1637
N 3.9467 -2.5323 -1.0943
N -2.7664 0.1362 -3.8890
H 1.2732 -0.8575 -0.9876
C 1.8501 0.6626 0.5001
H 2.1652 -2.8245 2.3256
H -3.1400 2.0132 2.0284
C -5.6652 -0.4710 -2.2805
C -1.3463 1.4306 -0.7884
C -2.8821 1.6932 1.0282
H -6.5048 -0.9205 -2.7509
H 3.5246 -1.7550 -1.5651
F -5.0718 0.9306 0.7632
C -3.8482 1.0938 0.2478
H 0.4268 -1.2224 3.0267
H -2.4255 -0.2130 -4.7662
H 0.9715 1.9026 2.8070
H 1.2332 -2.3707 0.9106
H 3.9661 0.2975 0.0289
C 0.7616 0.2259 1.4746
H 2.0639 1.7236 0.4847
C -0.5052 2.4617 1.3452
H 3.9215 -1.3032 1.8266
H -3.7457 0.0776 -3.6784
C -1.6033 1.8714 0.5068
C 1.9226 -1.9897 1.6706
C 0.1782 1.4132 2.2350
H 1.9873 -0.4151 3.1306
H 0.2301 2.9256 0.6872
C -3.6166 0.6442 -1.0545
C 3.2199 -1.5081 1.0133
C 3.0414 -0.2276 0.2316
C 1.9739 -0.0505 -0.8194
H -0.0504 -0.2252 0.8948
O 4.2388 -3.6615 0.8381
C -1.8391 0.3811 -2.9371
H 4.2833 -3.3171 -1.6210
C 3.8493 -2.6673 0.2518
H -0.9113 3.2523 1.9779
H -0.5492 1.0378 2.9602
H 2.2090 0.5238 -1.7039
C -4.7107 0.0323 -1.7387
C -2.3183 0.8213 -1.5751
H -0.3587 1.5361 -1.2140

C#Cc1c(F)cccc1C=C, C10H7F:

Rotational constants (GHz): 1.479, 1.116, 0.639

18
C#Cc1c(F)cccc1C=C C10H7F
H 0.7556 2.0302 0.9375
H 3.1544 0.4557 -0.1473
C -0.9561 0.2239 -0.0291
C -1.7371 -0.8756 -0.3861
C 2.5938 1.2541 0.3187
H -1.8662 -2.9501 -0.8474
H 0.5892 -3.2938 -0.5196
C 1.2727 1.1829 0.5061
C -1.2118 -2.1366 -0.5742
C 0.9625 -1.2425 -0.0342
C -1.5753 1.4988 0.1400
C 0.1562 -2.3126 -0.3914
F -3.0514 -0.6946 -0.5533
H 3.1435 2.1338 0.6177
H 2.0179 -1.4021 0.1306
C -2.1041 2.5738 0.2841
H -2.5741 3.5177 0.4064
C 0.4303 0.0370 0.1412